# Conformers, calculated (gas phase, atoms numbered as in the SMILES, hydrogens last, machine-learned potential, ±0.1 kcal/mol)

## CC(C)/C(=C/c1ccc(C#N)cc1)C1CC1

conformer: shape, relative energy (kcal/mol)
1: C1-C2-C4-C5 8°; C4-C5-C6-C7 144°; C2-C4-C14-C15 63°, 0.00
2: C1-C2-C4-C5 96°; C4-C5-C6-C7 143°; C2-C4-C14-C15 7°, 0.04
3: C1-C2-C4-C5 112°; C4-C5-C6-C7 142°; C2-C4-C14-C15 72°, 0.81
4: C1-C2-C4-C5 51°; C4-C5-C6-C7 148°; C2-C4-C14-C15 67°, 1.38

## CC(C)/C(=C\c1ccc(C#N)cc1)C1CC1

1: C1-C2-C4-C5 -124°; C4-C5-C6-C7 137°; C2-C4-C14-C15 159°, 0.00
2: C1-C2-C4-C5 129°; C4-C5-C6-C7 45°; C2-C4-C14-C15 168°, 0.25

## C=Cc1nc(C#N)c[nH]1

1: C1-C2-C3-N4 180°, 0.00
2: C1-C2-C3-N4 0°, 0.11

## O=C(O)n1ccc(NC(=O)[C@@]23CCC[C@@H](/C=N/O)[C@@H]2CC3)c1

1: O1-C2-O3-H23 0°; O1-C2-N4-C5 0°; C6-C7-N8-C9 176°; C7-N8-C9-O10 2°; N8-C9-C11-C12 -86°, 0.00
2: O1-C2-O3-H23 0°; O1-C2-N4-C5 -179°; C6-C7-N8-C9 178°; C7-N8-C9-O10 -3°; N8-C9-C11-C12 -97°; hydrogen bond N8-H···N17 1.94 Å, 1.76
3: O1-C2-O3-H23 0°; O1-C2-N4-C5 180°; C6-C7-N8-C9 -180°; C7-N8-C9-O10 0°; N8-C9-C11-C12 75°, 2.29
4: O1-C2-O3-H23 0°; O1-C2-N4-C5 179°; C6-C7-N8-C9 176°; C7-N8-C9-O10 2°; N8-C9-C11-C12 -12°; C9 on C11 axial; C21 on C11 axial; C16 on C15 axial; C20 on C19 axial, 3.10
5: O1-C2-O3-H23 0°; O1-C2-N4-C5 0°; C6-C7-N8-C9 -179°; C7-N8-C9-O10 1°; N8-C9-C11-C12 85°, 3.28

## O=C(O)n1ccc(NC(=O)[C@@]23CCC[C@H](/C=N/O)[C@H]2CC3)c1

1: O1-C2-O3-H23 0°; O1-C2-N4-C5 0°; C6-C7-N8-C9 180°; C7-N8-C9-O10 0°; N8-C9-C11-C12 56°; C9 on C11 axial; C21 on C11 equatorial; C16 on C15 equatorial; C20 on C19 equatorial, 0.00
2: O1-C2-O3-H23 0°; O1-C2-N4-C5 -180°; C6-C7-N8-C9 -180°; C7-N8-C9-O10 0°; N8-C9-C11-C12 58°; C9 on C11 axial; C21 on C11 equatorial; C16 on C15 equatorial; C20 on C19 equatorial, 0.23
3: O1-C2-O3-H23 0°; O1-C2-N4-C5 0°; C6-C7-N8-C9 -179°; C7-N8-C9-O10 -1°; N8-C9-C11-C12 58°; C9 on C11 axial; C21 on C11 equatorial; C16 on C15 equatorial; C20 on C19 equatorial, 0.26

## CCC(=O)OCCC(=O)O

1: C1-C2-C3-O4 3°; C2-C3-O5-C6 179°; C3-O5-C6-C7 80°; O5-C6-C7-C8 175°; C6-C7-C8-O9 -2°, 0.00
2: C1-C2-C3-O4 2°; C2-C3-O5-C6 -177°; C3-O5-C6-C7 175°; O5-C6-C7-C8 -69°; C6-C7-C8-O9 -21°, 0.01
3: C1-C2-C3-O4 0°; C2-C3-O5-C6 -180°; C3-O5-C6-C7 179°; O5-C6-C7-C8 180°; C6-C7-C8-O9 0°, 0.52
4: C1-C2-C3-O4 96°; C2-C3-O5-C6 176°; C3-O5-C6-C7 -80°; O5-C6-C7-C8 -67°; C6-C7-C8-O9 -23°, 0.64
5: C1-C2-C3-O4 103°; C2-C3-O5-C6 174°; C3-O5-C6-C7 -174°; O5-C6-C7-C8 68°; C6-C7-C8-O9 18°, 0.67